Conformers of C[C@H](c1cc[nH]c1)[C@]1(C[N+](=O)[O-])CC[C@@H]2CCC[C@@H]21, calculated (isolated molecules, atoms numbered as in the SMILES, hydrogens last, ±0.4 kJ/mol)

conformer: shape | relative energy (kJ/mol)
1: C1-C2-C3-C4 -52°; C1-C2-C8-C9 73°; C2-C8-C9-N10 -71°; C8-C9-N10-O11 -71° | 0.00
2: C1-C2-C3-C4 -46°; C1-C2-C8-C9 70°; C2-C8-C9-N10 -70°; C8-C9-N10-O11 -69° | 2.72
3: C1-C2-C3-C4 -34°; C1-C2-C8-C9 78°; C2-C8-C9-N10 -167°; C8-C9-N10-O11 -86° | 7.82
4: C1-C2-C3-C4 -32°; C1-C2-C8-C9 -69°; C2-C8-C9-N10 -68°; C8-C9-N10-O11 89° | 8.95